**Reaction energies, calculated (gas phase, 298.15 K, ±1.7 to 4 kJ/mol)**

| reaction | type | ΔH (kJ/mol) |
| --- | --- | --- |
| CN(C)COCc1ccc(C#N)cc1 + chlorine, ClCl → CN(C)COCc1ccc(C#N)c(Cl)c1 + hydrogen chloride, Cl | chlorination of the aromatic ring | -115.1 |
| CN(C)COCc1ccccc1 + methane, C → COCN(C)C + toluene, Cc1ccccc1 | exchange of groups with methane | 19.8 |
| dimethyl ether, COC + chlorine, ClCl → COCCl + hydrogen chloride, Cl | chlorination of a saturated carbon | -136.1 |
| COC(=O)COCBr + methane, C → methyl acetate, COC(C)=O + COCBr | exchange of groups with methane | 7.5 |
| COC(=O)COCC(=O)O + methylamine, CN → CNC(=O)COCC(=O)OC + water, O | condensation of the acid with methylamine | -41.1 |
| COC(=O)COCC(=O)OC + water, O → methanol, CO + COC(=O)COCC(=O)O | hydrolysis of the C(=O)-O bond | 20.8 |